Enthalpies of homolysis, calculated (isolated molecules, 298.15 K, ±1.9 kJ/mol)

CC(C)CC=NCO:

{"bond": "O-H", "radicals_formed": "CC(C)CC=NC[O] + hydrogen atom ([H])", "enthalpy_of_homolysis_kj_per_mol": 437.1}
{"bond": "C-H", "radicals_formed": "[CH2]C(C)CC=NCO + hydrogen atom ([H])", "enthalpy_of_homolysis_kj_per_mol": 426.5}
{"bond": "C-H", "radicals_formed": "C[C](C)CC=NCO + hydrogen atom ([H])", "enthalpy_of_homolysis_kj_per_mol": 406.7}
{"bond": "C-H", "radicals_formed": "CC(C)C[C]=NCO + hydrogen atom ([H])", "enthalpy_of_homolysis_kj_per_mol": 406.2}
{"bond": "C-C", "radicals_formed": "[CH2]C(C)C + [CH]=NCO", "enthalpy_of_homolysis_kj_per_mol": 381.2}
{"bond": "C-C", "radicals_formed": "methyl radical ([CH3]) + C[CH]CC=NCO", "enthalpy_of_homolysis_kj_per_mol": 371.0}
{"bond": "C-H", "radicals_formed": "CC(C)[CH]C=NCO + hydrogen atom ([H])", "enthalpy_of_homolysis_kj_per_mol": 368.0}
{"bond": "C-O", "radicals_formed": "[CH2]N=CCC(C)C + hydroxyl radical ([OH])", "enthalpy_of_homolysis_kj_per_mol": 359.0}
{"bond": "C-H", "radicals_formed": "CC(C)CC=N[CH]O + hydrogen atom ([H])", "enthalpy_of_homolysis_kj_per_mol": 329.8}
{"bond": "C-C", "radicals_formed": "isopropyl radical (C[CH]C) + [CH2]C=NCO", "enthalpy_of_homolysis_kj_per_mol": 322.6}
{"bond": "C-N", "radicals_formed": "CC(C)CC=[N] + [CH2]O", "enthalpy_of_homolysis_kj_per_mol": 311.5}

CC(C)CC=NCS:

{"bond": "C-H", "radicals_formed": "[CH2]C(C)CC=NCS + hydrogen atom ([H])", "enthalpy_of_homolysis_kj_per_mol": 427.8}
{"bond": "C-H", "radicals_formed": "CC(C)C[C]=NCS + hydrogen atom ([H])", "enthalpy_of_homolysis_kj_per_mol": 407.0}
{"bond": "C-H", "radicals_formed": "C[C](C)CC=NCS + hydrogen atom ([H])", "enthalpy_of_homolysis_kj_per_mol": 406.1}
{"bond": "C-C", "radicals_formed": "[CH2]C(C)C + [CH]=NCS", "enthalpy_of_homolysis_kj_per_mol": 383.3}
{"bond": "C-C", "radicals_formed": "methyl radical ([CH3]) + C[CH]CC=NCS", "enthalpy_of_homolysis_kj_per_mol": 370.6}
{"bond": "C-H", "radicals_formed": "CC(C)[CH]C=NCS + hydrogen atom ([H])", "enthalpy_of_homolysis_kj_per_mol": 366.8}
{"bond": "S-H", "radicals_formed": "CC(C)CC=NC[S] + hydrogen atom ([H])", "enthalpy_of_homolysis_kj_per_mol": 366.0}
{"bond": "C-H", "radicals_formed": "CC(C)CC=N[CH]S + hydrogen atom ([H])", "enthalpy_of_homolysis_kj_per_mol": 345.9}
{"bond": "C-C", "radicals_formed": "isopropyl radical (C[CH]C) + [CH2]C=NCS", "enthalpy_of_homolysis_kj_per_mol": 321.8}
{"bond": "C-N", "radicals_formed": "CC(C)CC=[N] + [CH2]S", "enthalpy_of_homolysis_kj_per_mol": 286.2}
{"bond": "C-S", "radicals_formed": "[CH2]N=CCC(C)C + sulfanyl radical ([SH])", "enthalpy_of_homolysis_kj_per_mol": 265.6}